## Heats of reaction (computed, isolated molecules, 298.15 K, from a machine-learned potential, ±4 kJ/mol)

reaction: type; ΔH (kJ/mol); Gibbs energy of reaction (kJ/mol)
N#CN1CC(Cc2ccccc2)CC1=O + O[N+](=O)[O-] (nitric acid) → N#CN1CC(Cc2cccc([N+](=O)[O-])c2)CC1=O + O (water): nitration of the aromatic ring with nitric acid; -125; -118
N#CN1CC(Cc2ccccc2)CC1=O + ClCl (chlorine) → N#CN1CC(Cl)(Cc2ccccc2)CC1=O + Cl (hydrogen chloride): chlorination of a saturated carbon; -124; -120
N#CN1CC(Cc2ccccc2)CC1=O + ClCl (chlorine) → N#CN1CC(Cc2ccccc2Cl)CC1=O + Cl (hydrogen chloride): chlorination of the aromatic ring; -126; -122
N#CN1CC(Cc2ccccc2)CC1=O + C (methane) → CC1CC(=O)N(C#N)C1 + Cc1ccccc1 (toluene): exchange of groups with methane; 14; 0
CS(=O)(=O)C1CCCCC1C(F)(F)F + C (methane) → CC1CCCCC1S(C)(=O)=O + FC(F)F (fluoroform): exchange of groups with methane; 22; 13
CS(=O)(=O)C1CCCCC1C(F)(F)F + ClCl (chlorine) → CS(=O)(=O)C1CCCCC1(Cl)C(F)(F)F + Cl (hydrogen chloride): chlorination of a saturated carbon; -104; -97
CS(=O)(=O)C1CCCCC1C(F)(F)F + ClCl (chlorine) → CS(=O)(=O)C1C(Cl)CCCC1C(F)(F)F + Cl (hydrogen chloride): chlorination of a saturated carbon; -126; -122
C#Cc1ccnc(Br)c1 + O[N+](=O)[O-] (nitric acid) → C#Cc1cc(Br)ncc1[N+](=O)[O-] + O (water): nitration of the aromatic ring with nitric acid; -95; -89
C#Cc1ccnc(Br)c1 + ClCl (chlorine) → C#Cc1cc(Cl)nc(Br)c1 + Cl (hydrogen chloride): chlorination of the aromatic ring; -123; -121
C#Cc1ccnc(Br)c1 + Cl (hydrogen chloride) → C#Cc1ccnc(Cl)c1 + Br (hydrogen bromide): exchange of bromine for chlorine; 2; 2
C#Cc1ccnc(Br)c1 + C (methane) → C#C (acetylene) + Cc1ccnc(Br)c1: exchange of groups with methane; 25; 22